Reaction enthalpies from bond strengths (computed, isolated molecules, 298.15 K, bond dissociation enthalpies in kJ/mol, machine-learned potential, ±3 kJ/mol)

CP(C)CC(=N)c1ccc(C#N)cc1 + Cl -> N#Cc1ccc(Cl)cc1 + CP(C)CC=N; broken C-C in CP(C)CC(=N)c1ccc(C#N)cc1 428.6, Cl-H in Cl 431.1; formed C-Cl in N#Cc1ccc(Cl)cc1 404.0, C-H in CP(C)CC=N 399.1; ΔH 859.7 - 803.1 = 56.6 kJ/mol